Calculated bond lengths and angles (isolated molecules, atoms numbered as in the SMILES, hydrogens last)

O=C(c1ncn[nH]1)[C@]12CCC[C@H]1OCOC2:

bond: length (Å)
O1=C2: 1.217
C2-C3: 1.488
C3:N4: 1.326
N4:C5: 1.356
C5:N6: 1.326
N6:N7: 1.339
C2-C8: 1.513
C8-C9: 1.533
C9-C10: 1.544
C10-C11: 1.543
C11-C12: 1.514
C12-O13: 1.422
O13-C14: 1.400
C14-O15: 1.400
O15-C16: 1.415
N7:C3: 1.344
C12-C8: 1.551
C16-C8: 1.537
C5-H17: 1.075
N7-H18: 1.006
C9-H19: 1.087
C9-H20: 1.087
C10-H21: 1.087
C10-H22: 1.088
C11-H23: 1.088
C11-H24: 1.092
C12-H25: 1.093
C14-H26: 1.099
C14-H27: 1.084
C16-H28: 1.089
C16-H29: 1.093

angle: value (degrees)
O1-C2-C3: 116.6
O1-C2-C8: 123.3
C3-C2-C8: 120.1
C2-C3-N4: 130.7
C2-C3-N7: 119.8
N4-C3-N7: 109.5
C3-N4-C5: 102.6
N4-C5-N6: 115.0
C5-N6-N7: 102.1
N6-N7-C3: 110.8
C2-C8-C9: 110.4
C2-C8-C12: 109.5
C2-C8-C16: 110.6
C9-C8-C12: 102.2

O=C(c1ncn[nH]1)[C@]12CCC[C@@H]1OCOC2:

bond: length (Å)
O1=C2: 1.213
C2-C3: 1.489
C3:N4: 1.325
N4:C5: 1.356
C5:N6: 1.326
N6:N7: 1.340
C2-C8: 1.519
C8-C9: 1.533
C9-C10: 1.552
C10-C11: 1.554
C11-C12: 1.517
C12-O13: 1.408
O13-C14: 1.406
C14-O15: 1.405
O15-C16: 1.426
N7:C3: 1.343
C12-C8: 1.531
C16-C8: 1.524
C5-H17: 1.075
N7-H18: 1.006
C9-H19: 1.092
C9-H20: 1.088
C10-H21: 1.088
C10-H22: 1.089
C11-H23: 1.087
C11-H24: 1.086
C12-H25: 1.103
C14-H26: 1.100
C14-H27: 1.084
C16-H28: 1.085
C16-H29: 1.097

angle: value (degrees)
O1-C2-C3: 117.1
O1-C2-C8: 125.3
C3-C2-C8: 117.6
C2-C3-N4: 130.2
C2-C3-N7: 120.1
N4-C3-N7: 109.6
C3-N4-C5: 102.6
N4-C5-N6: 115.0
C5-N6-N7: 102.0
N6-N7-C3: 110.7
C2-C8-C9: 108.8
C2-C8-C12: 112.5
C2-C8-C16: 109.6
C9-C8-C12: 99.8

O=C(c1ncn[nH]1)n1nnnc1C(F)(F)F:

bond: length (Å)
O1=C2: 1.192
C2-C3: 1.475
C3:N4: 1.324
N4:C5: 1.349
C5:N6: 1.330
N6:N7: 1.334
C2-N8: 1.445
N8:N9: 1.354
N9:N10: 1.279
N10:N11: 1.363
N11:C12: 1.304
C12-C13: 1.511
C13-F14: 1.327
C13-F15: 1.327
C13-F16: 1.322
N7:C3: 1.349
C12:N8: 1.358
C5-H17: 1.075
N7-H18: 1.008

angle: value (degrees)
O1-C2-C3: 124.1
O1-C2-N8: 118.7
C3-C2-N8: 117.2
C2-C3-N4: 121.5
C2-C3-N7: 128.6
N4-C3-N7: 109.9
C3-N4-C5: 102.6
N4-C5-N6: 115.0
C5-N6-N7: 102.5
N6-N7-C3: 110.1
C2-N8-N9: 123.3
C2-N8-C12: 130.0
N9-N8-C12: 106.7
N8-N9-N10: 107.4

O=C(c1ncnc2cncnc12)[C@H]1COC[C@H]2CCC[C@H]21:

bond: length (Å)
O1=C2: 1.208
C2-C3: 1.516
C3:N4: 1.312
N4:C5: 1.363
C5:N6: 1.310
N6:C7: 1.358
C7:C8: 1.418
C8:N9: 1.310
N9:C10: 1.364
C10:N11: 1.310
N11:C12: 1.359
C2-C13: 1.503
C13-C14: 1.522
C14-O15: 1.414
O15-C16: 1.415
C16-C17: 1.522
C17-C18: 1.527
C18-C19: 1.542
C19-C20: 1.546
C20-C21: 1.540
C12:C3: 1.421
C21-C13: 1.540
C12:C7: 1.397
C21-C17: 1.533
C5-H22: 1.081
C8-H23: 1.083
C10-H24: 1.081
C13-H25: 1.094
C14-H26: 1.087
C14-H27: 1.094
C16-H28: 1.089
C16-H29: 1.098
C17-H30: 1.091
C18-H31: 1.091
C18-H32: 1.091
C19-H33: 1.088
C19-H34: 1.089
C20-H35: 1.090
C20-H36: 1.089
C21-H37: 1.094

angle: value (degrees)
O1-C2-C3: 119.1
O1-C2-C13: 124.6
C3-C2-C13: 116.3
C2-C3-N4: 118.3
C2-C3-C12: 120.5
N4-C3-C12: 121.2
C3-N4-C5: 117.0
N4-C5-N6: 127.6
C5-N6-C7: 115.2
N6-C7-C8: 121.3
N6-C7-C12: 122.5
C8-C7-C12: 116.2
C7-C8-N9: 121.7
C8-N9-C10: 116.8

O=C(c1ncnc2cncnc12)[C@H]1COC[C@H]2CCC[C@@H]21:

bond: length (Å)
O1=C2: 1.208
C2-C3: 1.513
C3:N4: 1.312
N4:C5: 1.363
C5:N6: 1.309
N6:C7: 1.359
C7:C8: 1.418
C8:N9: 1.310
N9:C10: 1.364
C10:N11: 1.310
N11:C12: 1.358
C2-C13: 1.504
C13-C14: 1.544
C14-O15: 1.410
O15-C16: 1.425
C16-C17: 1.510
C17-C18: 1.523
C18-C19: 1.550
C19-C20: 1.551
C20-C21: 1.525
C12:C3: 1.421
C21-C13: 1.513
C12:C7: 1.398
C21-C17: 1.524
C5-H22: 1.081
C8-H23: 1.083
C10-H24: 1.081
C13-H25: 1.095
C14-H26: 1.098
C14-H27: 1.089
C16-H28: 1.098
C16-H29: 1.088
C17-H30: 1.097
C18-H31: 1.092
C18-H32: 1.089
C19-H33: 1.089
C19-H34: 1.088
C20-H35: 1.092
C20-H36: 1.087
C21-H37: 1.097

angle: value (degrees)
O1-C2-C3: 118.9
O1-C2-C13: 124.6
C3-C2-C13: 116.4
C2-C3-N4: 117.2
C2-C3-C12: 121.4
N4-C3-C12: 121.4
C3-N4-C5: 117.1
N4-C5-N6: 127.4
C5-N6-C7: 115.3
N6-C7-C8: 121.1
N6-C7-C12: 122.7
C8-C7-C12: 116.2
C7-C8-N9: 121.7
C8-N9-C10: 116.8

O=C(c1ncno1)[C@H]1CC[C@H](CO)C1:

bond: length (Å)
O1=C2: 1.209
C2-C3: 1.501
C3:N4: 1.299
N4:C5: 1.371
C5:N6: 1.303
N6:O7: 1.392
C2-C8: 1.500
C8-C9: 1.540
C9-C10: 1.528
C10-C11: 1.546
C11-C12: 1.515
C12-O13: 1.424
C11-C14: 1.546
O7:C3: 1.333
C14-C8: 1.525
C5-H15: 1.076
C8-H16: 1.091
C9-H17: 1.088
C9-H18: 1.093
C10-H19: 1.090
C10-H20: 1.089
C11-H21: 1.091
C12-H22: 1.094
C12-H23: 1.094
O13-H24: 0.958
C14-H25: 1.089
C14-H26: 1.089

angle: value (degrees)
O1-C2-C3: 119.2
O1-C2-C8: 125.3
C3-C2-C8: 115.5
C2-C3-N4: 127.5
C2-C3-O7: 118.6
N4-C3-O7: 114.0
C3-N4-C5: 101.4
N4-C5-N6: 115.0
C5-N6-O7: 103.4
N6-O7-C3: 106.2
C2-C8-C9: 111.6
C2-C8-C14: 114.1
C9-C8-C14: 103.0
C8-C9-C10: 102.2